Calculated reaction enthalpies from bond strengths (gas phase, 298.15 K, bond dissociation enthalpies in kJ/mol, from a machine-learned potential, ±2 kJ/mol):

O=C(O)CC(=O)OCS + hydrogen sulfide (S) -> O=C(O)CC(=O)OS + methanethiol (CS); broken O-C in O=C(O)CC(=O)OCS 354.8, S-H in hydrogen sulfide (S) 380.5; formed O-S in O=C(O)CC(=O)OS 261.1, C-H in methanethiol (CS) 396.7; ΔH 735.3 - 657.8 = 77.5 kJ/mol

O=CCOC(=O)CF + hydrogen chloride (Cl) -> O=C(Cl)CF + O=CCO; broken C-O in O=CCOC(=O)CF 415.4, Cl-H in hydrogen chloride (Cl) 431.1; formed C-Cl in O=C(Cl)CF 349.8, O-H in O=CCO 454.2; ΔH 846.5 - 804.0 = 42.5 kJ/mol

C#CC=NOC(C)=O + chloromethane (CCl) -> methane (C) + C#CC=NOC(=O)CCl; broken H-C in C#CC=NOC(C)=O 412.4, C-Cl in chloromethane (CCl) 349.7; formed H-C in methane (C) 438.0, C-Cl in C#CC=NOC(=O)CCl 316.7; ΔH 762.1 - 754.7 = 7.4 kJ/mol